Bond dissociation enthalpy by substituent (calculated, gas phase, 298.15 K, ±2 kJ/mol)

substituent	molecule	product	bond dissociation enthalpy (kJ/mol)
H	CNS(=O)(=O)c1cccc(C)c1	CNS(=O)(=O)c1[c]ccc(C)c1 + [H]	479.1
carbamoyl	Cc1cccc(S(=O)(=O)NCC(N)=O)c1	Cc1cc[c]c(S(=O)(=O)NCC(N)=O)c1 + [H]	479.1
carboxy	Cc1cccc(S(=O)(=O)NCC(=O)O)c1	Cc1cc[c]c(S(=O)(=O)NCC(=O)O)c1 + [H]	479.1
formyl	Cc1cccc(S(=O)(=O)NCC=O)c1	Cc1cc[c]c(S(=O)(=O)NCC=O)c1 + [H]	479.1
isopropyl	Cc1cccc(S(=O)(=O)NCC(C)C)c1	Cc1cc[c]c(S(=O)(=O)NCC(C)C)c1 + [H]	479.1
aminomethyl	Cc1cccc(S(=O)(=O)NCCN)c1	Cc1cc[c]c(S(=O)(=O)NCCN)c1 + [H]	479.4
fluoro	Cc1cccc(S(=O)(=O)NCF)c1	Cc1cc[c]c(S(=O)(=O)NCF)c1 + [H]	480.0
phenyl	Cc1cccc(S(=O)(=O)NCc2ccccc2)c1	Cc1cc[c]c(S(=O)(=O)NCc2ccccc2)c1 + [H]	480.1

substituent	molecule	product	bond dissociation enthalpy (kJ/mol)
methylthio	CSC(O)C(=O)OCS(C)(=O)=O	CSC(O)C([O])=O + [CH2]S(C)(=O)=O	350.0
methyl	CC(O)C(=O)OCS(C)(=O)=O	CC(O)C([O])=O + [CH2]S(C)(=O)=O	373.5
benzyl	CS(=O)(=O)COC(=O)C(O)Cc1ccccc1	[CH2]S(C)(=O)=O + [O]C(=O)C(O)Cc1ccccc1	375.5
acetoxy	CC(=O)OC(O)C(=O)OCS(C)(=O)=O	CC(=O)OC(O)C([O])=O + [CH2]S(C)(=O)=O	377.3
formyl	CS(=O)(=O)COC(=O)C(O)C=O	[CH2]S(C)(=O)=O + [O]C(=O)C(O)C=O	377.5
carbamoyl	CS(=O)(=O)COC(=O)C(O)C(N)=O	[CH2]S(C)(=O)=O + NC(=O)C(O)C([O])=O	380.7
acetamido	CC(=O)NC(O)C(=O)OCS(C)(=O)=O	CC(=O)NC(O)C([O])=O + [CH2]S(C)(=O)=O	383.5
cyano	CS(=O)(=O)COC(=O)C(O)C#N	[CH2]S(C)(=O)=O + N#CC(O)C([O])=O	384.9